One bond to hydrogen stretched or pressed, computed positions (Å) and forces (eV/Å, ±0.009). Atoms in the order of the SMILES, hydrogens last

molecule,bond,relaxed length (Å),length (Å),"force on H, away from its neighbour (eV/Å)",energy above the relaxed shape (eV)
COC(=O)c1cc(CC#N)n[nH]1,C1–H14,1.086,0.955,6.542,0.377
CC(=O)CC(=O)/C=C/S,C1–H10,1.090,1.308,-3.989,0.532
ClC/C=N\CCCl,C6–H14,1.086,0.956,6.451,0.367
CON(Cl)C(=O)O,O7–H11,0.967,1.258,-5.387,1.093
C#C/C=C/C=C\C=C/[N+](=O)[O-],C6–H16,1.076,0.948,6.813,0.387
O=C1OC[C@H](CCO)[C@@H]1Cc1ccccc1,C15–H31,1.081,0.951,6.688,0.382

COC(=O)c1cc(CC#N)n[nH]1:

C1: at (2.349, 0.975, 2.767); force (0.645, 4.563, -4.268)
O2: at (1.379, 0.787, 1.725); force (-0.069, 0.014, -0.095)
C3: at (1.515, -0.350, 1.045); force (0.001, 0.028, 0.025)
O4: at (2.374, -1.177, 1.243); force (0.009, -0.006, 0.005)
C5: at (0.488, -0.496, 0.009); force (0.021, -0.019, -0.008)
C6: at (-0.588, 0.270, -0.392); force (-0.023, -0.021, -0.014)
C7: at (-1.167, -0.472, -1.434); force (0.039, -0.018, 0.016)
C8: at (-2.360, -0.144, -2.281); force (-0.018, -0.018, -0.019)
C9: at (-3.157, 0.934, -1.699); force (-0.027, 0.049, 0.037)
N10: at (-3.762, 1.797, -1.224); force (0.026, -0.044, -0.030)
N11: at (-0.503, -1.608, -1.661); force (-0.014, 0.011, -0.012)
N12: at (0.494, -1.594, -0.777); force (-0.019, 0.014, 0.011)
H13: at (3.353, 0.959, 2.352); force (-0.009, 0.094, -0.056)
H14: at (2.265, 0.284, 3.421); force (-0.603, -4.749, 4.459)
H15: at (2.123, 1.942, 3.197); force (0.029, 0.062, -0.062)
H16: at (-0.909, 1.209, 0.018); force (-0.006, 0.027, 0.007)
H17: at (-2.986, -1.028, -2.396); force (0.008, 0.013, 0.005)
H18: at (-2.047, 0.162, -3.279); force (0.005, 0.002, -0.001)
H19: at (1.150, -2.355, -0.725); force (0.004, -0.003, 0.000)

CC(=O)CC(=O)/C=C/S:

C1: at (-1.196, 0.065, 2.264); force (-0.218, -3.287, -0.827)
C2: at (-0.580, 0.832, 1.128); force (-0.027, -0.219, -0.100)
O3: at (0.307, 1.642, 1.285); force (-0.026, -0.021, 0.064)
C4: at (-1.123, 0.522, -0.259); force (0.026, 0.022, -0.009)
C5: at (-0.543, -0.795, -0.764); force (0.031, 0.036, -0.001)
O6: at (-1.191, -1.821, -0.670); force (-0.015, -0.037, -0.012)
C7: at (0.813, -0.815, -1.324); force (-0.033, -0.003, 0.016)
C8: at (1.634, 0.247, -1.315); force (0.017, 0.021, -0.003)
S9: at (3.267, 0.302, -1.897); force (-0.003, -0.008, -0.003)
H10: at (-1.297, -1.201, 1.952); force (0.299, 3.869, 0.923)
H11: at (-2.209, 0.435, 2.429); force (-0.050, -0.188, -0.047)
H12: at (-0.608, 0.198, 3.166); force (0.019, -0.164, -0.002)
H13: at (-0.873, 1.348, -0.921); force (-0.002, -0.011, 0.004)
H14: at (-2.201, 0.385, -0.216); force (-0.021, -0.003, 0.006)
H15: at (1.130, -1.775, -1.711); force (0.004, -0.009, -0.009)
H16: at (1.322, 1.192, -0.888); force (0.000, -0.009, 0.000)
H17: at (3.331, -0.971, -2.308); force (0.000, 0.007, 0.001)

ClC/C=N\CCCl:

Cl1: at (2.139, 2.611, 0.394); force (-0.003, -0.008, 0.005)
C2: at (0.971, 1.337, 0.861); force (-0.018, 0.011, -0.044)
C3: at (1.428, 0.029, 0.285); force (-0.017, -0.009, -0.010)
N4: at (0.834, -0.745, -0.528); force (0.003, -0.010, 0.027)
C5: at (-0.484, -0.423, -1.036); force (-0.052, 0.123, -0.032)
C6: at (-1.533, -1.244, -0.316); force (-1.684, 6.001, -0.325)
Cl7: at (-1.739, -0.694, 1.373); force (-0.013, 0.035, 0.055)
H8: at (-0.011, 1.652, 0.532); force (0.025, -0.005, 0.001)
H9: at (0.982, 1.284, 1.945); force (-0.006, 0.001, 0.034)
H10: at (2.412, -0.286, 0.624); force (0.017, 0.000, -0.003)
H11: at (-0.505, -0.723, -2.084); force (0.009, -0.002, 0.001)
H12: at (-0.748, 0.635, -0.986); force (0.017, 0.006, -0.017)
H13: at (-2.501, -1.143, -0.794); force (-0.003, 0.064, -0.011)
H14: at (-1.273, -2.163, -0.272); force (1.725, -6.208, 0.320)

CON(Cl)C(=O)O:

C1: at (0.676, -0.268, -1.554); force (0.066, -0.028, -0.093)
O2: at (0.093, 0.504, -0.501); force (0.077, 0.161, -0.123)
N3: at (-0.579, -0.368, 0.371); force (-0.087, -0.165, 0.001)
Cl4: at (-2.211, -0.586, -0.161); force (0.035, 0.045, -0.031)
C5: at (-0.539, 0.149, 1.721); force (0.746, 0.510, -0.179)
O6: at (-1.322, -0.190, 2.548); force (-0.166, -0.105, 0.088)
O7: at (0.515, 0.930, 1.940); force (2.064, 1.119, -4.136)
H8: at (-0.107, -0.769, -2.119); force (-0.004, 0.016, 0.022)
H9: at (1.188, 0.452, -2.184); force (0.000, 0.001, -0.005)
H10: at (1.373, -0.994, -1.144); force (-0.002, -0.018, 0.014)
H11: at (1.032, 1.202, 0.826); force (-2.728, -1.533, 4.442)

C#C/C=C/C=C\C=C/[N+](=O)[O-]:

C1: at (0.485, -4.427, 2.022); force (-0.004, -0.011, 0.007)
C2: at (0.895, -3.423, 1.490); force (-0.001, -0.013, 0.001)
C3: at (1.402, -2.253, 0.867); force (-0.006, 0.037, -0.010)
C4: at (0.621, -1.225, 0.474); force (0.092, -0.027, 0.001)
C5: at (1.174, -0.051, -0.154); force (-0.098, -0.057, 0.032)
C6: at (0.501, 1.047, -0.576); force (-3.407, -4.906, 2.768)
C7: at (-0.929, 1.198, -0.445); force (-0.044, -0.121, 0.056)
C8: at (-1.726, 2.218, -0.799); force (-0.039, -0.002, 0.011)
N9: at (-1.299, 3.452, -1.422); force (0.060, 0.014, -0.026)
O10: at (-2.194, 4.252, -1.672); force (-0.021, 0.012, 0.002)
O11: at (-0.113, 3.637, -1.663); force (0.000, -0.076, 0.037)
H12: at (0.119, -5.308, 2.489); force (0.004, 0.008, -0.004)
H13: at (2.474, -2.202, 0.711); force (-0.018, 0.000, -0.002)
H14: at (-0.444, -1.299, 0.641); force (-0.035, 0.005, 0.006)
H15: at (2.248, -0.059, -0.297); force (0.014, 0.013, -0.005)
H16: at (0.985, 1.758, -0.974); force (3.495, 5.101, -2.861)
H17: at (-1.472, 0.376, 0.006); force (-0.010, 0.025, -0.007)
H18: at (-2.793, 2.214, -0.648); force (0.022, 0.000, -0.006)

O=C1OC[C@H](CCO)[C@@H]1Cc1ccccc1:

O1: at (0.902, -2.417, 2.355); force (-0.006, -0.023, 0.014)
C2: at (1.331, -1.611, 1.583); force (0.002, 0.022, -0.008)
O3: at (2.563, -1.049, 1.728); force (0.023, 0.015, -0.007)
C4: at (2.797, -0.116, 0.645); force (-0.026, -0.010, 0.034)
C5: at (1.406, 0.302, 0.173); force (0.027, -0.007, 0.001)
C6: at (0.824, 1.474, 0.967); force (0.004, 0.014, 0.018)
C7: at (0.740, 1.335, 2.485); force (-0.002, 0.010, 0.001)
O8: at (2.002, 1.394, 3.131); force (-0.001, -0.027, 0.001)
C9: at (0.672, -1.033, 0.347); force (-0.011, -0.001, -0.032)
C10: at (-0.850, -1.044, 0.404); force (-0.014, 0.004, 0.011)
C11: at (-1.466, -0.584, -0.892); force (0.051, -0.060, 0.002)
C12: at (-2.232, 0.577, -0.953); force (-0.015, 0.022, -0.022)
C13: at (-2.773, 1.016, -2.158); force (-0.027, 0.024, -0.016)
C14: at (-2.556, 0.293, -3.324); force (0.005, 0.040, 0.157)
C15: at (-1.804, -0.877, -3.274); force (-0.975, 3.428, 5.369)
C16: at (-1.266, -1.311, -2.069); force (-0.056, 0.125, 0.098)
H17: at (3.351, -0.637, -0.134); force (0.008, -0.009, -0.018)
H18: at (3.390, 0.700, 1.045); force (0.004, 0.001, 0.001)
H19: at (1.440, 0.587, -0.878); force (-0.009, 0.003, -0.011)
H20: at (-0.179, 1.680, 0.588); force (0.000, 0.002, -0.004)
H21: at (1.424, 2.362, 0.754); force (-0.004, -0.008, -0.001)
H22: at (0.166, 2.177, 2.869); force (0.000, 0.002, -0.003)
H23: at (0.205, 0.427, 2.777); force (-0.005, -0.007, -0.004)
H24: at (2.364, 0.504, 3.150); force (-0.001, 0.018, 0.002)
H25: at (0.992, -1.686, -0.473); force (0.000, -0.001, 0.006)
H26: at (-1.200, -0.415, 1.221); force (-0.002, 0.006, 0.007)
H27: at (-1.166, -2.062, 0.640); force (0.002, 0.005, -0.009)
H28: at (-2.413, 1.142, -0.048); force (-0.001, 0.005, 0.006)
H29: at (-3.364, 1.922, -2.183); force (0.005, -0.007, 0.006)
H30: at (-2.972, 0.633, -4.261); force (-0.008, -0.001, -0.027)
H31: at (-1.658, -1.384, -4.065); force (1.017, -3.566, -5.566)
H32: at (-0.692, -2.228, -2.041); force (0.014, -0.020, -0.009)